## Conformers, calculated (isolated molecules, atoms numbered as in the SMILES, hydrogens last, ±0.1 kcal/mol)

### NCOc1cccc([N+](=O)[O-])c1

{"conformer": "1", "shape": "H13-N1-C2-O3 61°; N1-C2-O3-C4 -180°; C2-O3-C4-C5 -180°; C7-C8-N9-O10 180°", "delta_e_kcal_per_mol": 0.00}
{"conformer": "2", "shape": "H13-N1-C2-O3 58°; N1-C2-O3-C4 73°; C2-O3-C4-C5 -175°; C7-C8-N9-O10 177°", "delta_e_kcal_per_mol": 0.18}
{"conformer": "3", "shape": "H13-N1-C2-O3 -60°; N1-C2-O3-C4 179°; C2-O3-C4-C5 1°; C7-C8-N9-O10 0°", "delta_e_kcal_per_mol": 0.51}
{"conformer": "4", "shape": "H13-N1-C2-O3 -63°; N1-C2-O3-C4 72°; C2-O3-C4-C5 7°; C7-C8-N9-O10 -179°", "delta_e_kcal_per_mol": 0.84}

### NCc1cccc(OCC(=O)O)c1

{"conformer": "1", "shape": "H14-N1-C2-C3 174°; N1-C2-C3-C4 142°; C6-C7-O8-C9 177°; C7-O8-C9-C10 -177°; O8-C9-C10-O11 179°", "delta_e_kcal_per_mol": 0.00}
{"conformer": "2", "shape": "H14-N1-C2-C3 -176°; N1-C2-C3-C4 40°; C6-C7-O8-C9 -3°; C7-O8-C9-C10 -177°; O8-C9-C10-O11 -180°", "delta_e_kcal_per_mol": 0.60}
{"conformer": "3", "shape": "H14-N1-C2-C3 57°; N1-C2-C3-C4 89°; C6-C7-O8-C9 0°; C7-O8-C9-C10 -179°; O8-C9-C10-O11 180°", "delta_e_kcal_per_mol": 0.79}
{"conformer": "4", "shape": "H14-N1-C2-C3 -67°; N1-C2-C3-C4 141°; C6-C7-O8-C9 178°; C7-O8-C9-C10 -178°; O8-C9-C10-O11 -2°", "delta_e_kcal_per_mol": 0.80}
{"conformer": "5", "shape": "H14-N1-C2-C3 -177°; N1-C2-C3-C4 43°; C6-C7-O8-C9 1°; C7-O8-C9-C10 74°; O8-C9-C10-O11 10°", "delta_e_kcal_per_mol": 0.81}